Reaction energies, calculated (gas phase, 298.15 K, machine-learned potential, ±0.02 eV):

reaction: heat of reaction (eV); ΔG (eV)
CC(=O)OC1=NOCC1 + ClCl (chlorine) = CC(=O)OC1=NOC(Cl)C1 + Cl (hydrogen chloride): -1.388; -1.351
CN(C)CC(=O)CCN + [H][H] (hydrogen) = CN(C)CC(O)CCN: -0.721; -0.333
COCOC[SiH3] + ClCl (chlorine) = [SiH3]COCOCCl + Cl (hydrogen chloride): -1.372; -1.337
CCCCCCCCO = CCCCCCCC=O + [H][H] (hydrogen): 0.670; 0.296
N#CCC=CF + BrBr (bromine) = N#CCC(Br)C(F)Br: -1.101; -0.600
O=C(O)CC1C=C1 + [H][H] (hydrogen) = O=C(O)CC1CC1 (carboxymethylcyclopropane): -2.348; -1.947